Tautomeric equilibria, computed (gas phase, 298.15 K, ±0.5 kcal/mol)

tautomer A,tautomer B,ΔH (A to B) (kcal/mol),ΔG (A to B) (kcal/mol),B at equilibrium (%)
C=C(O)ON1CCC(C)CC1,CC(=O)ON1CCC(C)CC1,-22.5,-23.5,>99
C=C(O)ON1CCC(C2CC2)CC1,CC(=O)ON1CCC(C2CC2)CC1,-23.0,-23.6,>99
CC(=O)ON1CCC(=CO)CC1,CC(=O)ON1CCC(C=O)CC1,-7.8,-7.7,>99
C=C(O)ON1CCC(=CO)CC1,CC(=O)ON1CCC(C=O)CC1,-30.1,-30.8,>99
C=C(O)ON1CCC(C=O)CC1,CC(=O)ON1CCC(C=O)CC1,-22.7,-23.4,>99
C=C(O)ON1CCC(CN)CC1,CC(=O)ON1CCC(CN)CC1,-22.4,-23.3,>99
C=C(O)ON1CCC(Cl)CC1,CC(=O)ON1CCC(Cl)CC1,-21.9,-22.9,>99
C=C(O)ON1CCC(F)CC1,CC(=O)ON1CCC(F)CC1,-22.1,-23.1,>99